Reaction energies, calculated (isolated molecules, 298.15 K, ±0.6 kcal/mol):

reaction	type	reaction enthalpy (kcal/mol)	Gibbs energy of reaction (kcal/mol)
CC(CN)CCBr + N ⇌ CC(CN)CCN + Br	exchange of bromine for amino	6.5	6.8
CC(CN)CCC(C)(C)C + ClCl ⇌ CC(CN)C(Cl)CC(C)(C)C + Cl	chlorination of a saturated carbon	-31.1	-29.7
CC(CN)CCC(N)=O + C ⇌ CC(N)=O + CCC(C)CN	exchange of groups with methane	4.2	-0.8
CC(CN)CCCc1ccccc1 + C ⇌ CCC(C)CN + CCc1ccccc1	exchange of groups with methane	3.4	-0.1
CC(CN)CCF + ClCl ⇌ CC(Cl)(CN)CCF + Cl	chlorination of a saturated carbon	-35.1	-34.0
CC(CN)CCN(C)C + C ⇌ CCCN + CCCN(C)C	exchange of groups with methane	4.5	1.6